Geometry and vibrations, computed (isolated molecules, Å, at the energy minimum)

C/C(=C/C(C)C)[C@@]1(C=O)[C@H](B(O)O)CC[C@@]1(O)C(F)F, C13H21BF2O4:

Frequencies (harmonic, cm-1): 28, 42, 62, 76, 81, 99, 116, 123, 134, 150, 173, 190, 200, 233, 236, 248, 252, 268, 280, 291, 303, 336, 346, 372, 381, 389, 401, 412, 425, 436, 482, 518, 533, 542, 562, 566, 591, 624, 631, 714, 756, 826, 846, 871, 872, 899, 930, 936, 957, 969, 978, 991, 1006, 1026, 1038, 1051, 1064, 1076, 1090, 1113, 1116, 1134, 1139, 1152, 1161, 1184, 1205, 1228, 1234, 1276, 1284, 1297, 1319, 1328, 1345, 1357, 1368, 1384, 1394, 1397, 1398, 1403, 1411, 1418, 1424, 1427, 1493, 1495, 1496, 1497, 1507, 1516, 1520, 1522, 1703, 1757, 3011, 3026, 3028, 3043, 3058, 3078, 3085, 3090, 3098, 3103, 3106, 3112, 3116, 3118, 3121, 3127, 3129, 3135, 3819, 3874, 3878
Zero-point energy: 889 kJ/mol
Entropy at 298.15 K (vibrations below 60 cm^-1 counted as 60): 628.5 J/(mol K)
Rotational constants (GHz): 0.377, 0.358, 0.244

41
C/C(=C/C(C)C)[C@@]1(C=O)[C@H](B(O)O)CC[C@@]1(O)C(F)F
H 1.447 1.838 4.141
H -2.110 2.683 -0.121
H -1.788 -0.173 -3.335
H -0.768 -2.579 0.996
C 2.707 -0.396 1.281
H 1.045 1.770 -0.830
H -2.889 -0.445 -0.553
O 1.747 1.291 3.414
H -1.364 -1.405 2.157
H 3.510 -1.309 -0.563
C -1.889 -0.018 -0.606
H -2.307 1.486 -3.657
C 1.200 -0.429 1.635
H 0.095 -2.522 -1.141
C -2.349 0.670 -2.936
H -2.504 3.148 -1.783
H -0.701 0.999 4.054
F 1.896 -2.751 -1.961
H -2.424 -1.989 0.872
O -0.487 0.385 3.351
C 0.618 1.399 0.111
C -2.538 2.333 -1.059
O 1.123 -0.232 -2.037
H 3.229 -1.204 1.789
H -3.585 2.083 -0.883
H -0.742 1.377 -1.750
C 2.816 -0.530 -0.250
H 3.160 0.535 1.614
C 1.397 -0.799 -0.765
C -1.784 1.112 -1.587
H 3.149 0.405 -0.701
H 1.685 -0.673 -2.680
H -3.393 0.368 -2.831
F 1.528 -2.993 0.173
C -1.403 -1.699 1.110
C 0.484 -0.118 0.291
O 0.315 2.169 0.993
H 0.937 -1.449 1.913
C 1.135 -2.292 -0.920
B 0.778 0.514 2.840
C -0.978 -0.560 0.215

N#CCCC(CN)CN, C6H13N3:

Frequencies (harmonic, cm-1): 26, 79, 96, 124, 190, 226, 242, 269, 272, 327, 371, 408, 435, 507, 600, 769, 818, 838, 870, 944, 955, 971, 996, 1049, 1065, 1102, 1114, 1148, 1166, 1203, 1254, 1289, 1312, 1334, 1350, 1365, 1378, 1415, 1431, 1441, 1473, 1498, 1516, 1525, 1660, 1661, 2291, 2978, 2991, 2996, 3036, 3046, 3056, 3072, 3101, 3136, 3494, 3506, 3582, 3595
Zero-point energy: 514 kJ/mol
Entropy at 298.15 K (vibrations below 60 cm^-1 counted as 60): 423.1 J/(mol K)
Rotational constants (GHz): 1.779, 1.195, 0.889

22
N#CCCC(CN)CN
H 1.476 2.933 -0.036
H -0.030 -1.816 0.656
H 0.052 2.510 0.615
H 0.349 -1.280 -2.042
C 0.677 -0.322 2.032
H -1.078 0.405 0.037
H 1.370 0.514 2.044
H 1.043 -1.095 2.706
C -0.541 -0.787 -1.642
N 0.933 2.140 0.278
N -1.622 0.575 2.909
H -1.695 -2.416 -2.097
C -0.150 0.023 -0.406
H -2.393 -1.401 -1.039
C -0.602 0.168 2.547
C 0.536 -0.887 0.612
C 0.691 1.220 -0.835
H -0.899 -0.097 -2.415
H 0.195 1.704 -1.684
H 1.660 0.864 -1.193
H 1.538 -1.133 0.252
N -1.511 -1.823 -1.299

CC#CCC(=O)C(=O)Cc1ccc(Cl)cc1, C13H11ClO2:

Frequencies (harmonic, cm-1): 26, 38, 45, 60, 70, 84, 94, 128, 174, 201, 227, 267, 304, 335, 356, 367, 391, 402, 415, 479, 508, 530, 555, 642, 651, 689, 723, 742, 803, 833, 843, 863, 931, 965, 968, 984, 1036, 1053, 1054, 1057, 1119, 1123, 1162, 1166, 1198, 1214, 1227, 1294, 1304, 1312, 1325, 1341, 1418, 1440, 1461, 1473, 1486, 1488, 1530, 1622, 1644, 1765, 1771, 2316, 3047, 3066, 3078, 3122, 3123, 3129, 3143, 3183, 3187, 3211, 3212
Zero-point energy: 536 kJ/mol
Entropy at 298.15 K (vibrations below 60 cm^-1 counted as 60): 540.8 J/(mol K)
Rotational constants (GHz): 0.790, 0.326, 0.282

27
CC#CCC(=O)C(=O)Cc1ccc(Cl)cc1
Cl 3.560 1.444 1.850
C -2.498 -0.445 -0.390
H -2.527 -2.573 -0.549
C -1.720 -0.216 -1.696
H 3.339 0.473 -0.803
O -3.164 0.449 0.072
C 1.285 0.804 -1.360
C 2.211 1.404 0.763
H 1.633 -2.852 2.320
C 0.985 1.905 1.176
C -2.373 -1.822 0.226
H -3.131 -1.926 0.999
C 0.105 -1.925 1.208
H -0.850 1.264 -2.935
C -1.144 1.166 -1.893
H 1.400 0.366 -2.343
H -1.059 2.225 0.623
C 1.461 -1.942 1.747
C -0.096 1.850 0.304
O -1.609 -1.125 -2.484
H 0.880 2.329 2.164
C 2.375 0.856 -0.502
H -1.904 1.905 -1.647
H 2.194 -1.899 0.943
C -1.022 -1.934 0.778
H 1.628 -1.087 2.399
C 0.043 1.304 -0.970